**Conformers (calculated, isolated molecules, atoms numbered as in the SMILES, hydrogens last, from a machine-learned potential, ±0.4 kJ/mol)**

CC#C/C=C/C=C\C=C/C(F)F:

conformer	shape	relative energy (kJ/mol)
1	C4-C5-C6-C7 180°; C6-C7-C8-C9 -180°; C8-C9-C10-F11 -121°	0.0
2	C4-C5-C6-C7 -177°; C6-C7-C8-C9 55°; C8-C9-C10-F11 -119°	7.8
3	C4-C5-C6-C7 39°; C6-C7-C8-C9 -169°; C8-C9-C10-F11 128°	13.6

CC#C/C=C/C=C/C=C\C1CCC1:

conformer	shape	relative energy (kJ/mol)
1	C4-C5-C6-C7 180°; C6-C7-C8-C9 180°; C8-C9-C10-C11 129°	0.0
2	C4-C5-C6-C7 -180°; C6-C7-C8-C9 -180°; C8-C9-C10-C11 179°	7.6
3	C4-C5-C6-C7 180°; C6-C7-C8-C9 180°; C8-C9-C10-C11 -54°	10.9
4	C4-C5-C6-C7 24°; C6-C7-C8-C9 179°; C8-C9-C10-C11 130°	13.8
5	C4-C5-C6-C7 180°; C6-C7-C8-C9 -34°; C8-C9-C10-C11 106°	16.2

CC#C/C=C/C=C\C=C/C1CCC1:

conformer	shape	relative energy (kJ/mol)
1	C4-C5-C6-C7 -179°; C6-C7-C8-C9 177°; C8-C9-C10-C11 129°	0.0
2	C4-C5-C6-C7 -172°; C6-C7-C8-C9 51°; C8-C9-C10-C11 133°	6.0
3	C4-C5-C6-C7 -180°; C6-C7-C8-C9 -180°; C8-C9-C10-C11 -179°	7.2
4	C4-C5-C6-C7 180°; C6-C7-C8-C9 -178°; C8-C9-C10-C11 76°	7.3
5	C4-C5-C6-C7 -173°; C6-C7-C8-C9 51°; C8-C9-C10-C11 139°	11.2

CC#C/C=C/C=C\C=C\C1CCC1:

conformer	shape	relative energy (kJ/mol)
1	C4-C5-C6-C7 -180°; C6-C7-C8-C9 180°; C8-C9-C10-C11 128°	0.0
2	C4-C5-C6-C7 -180°; C6-C7-C8-C9 -180°; C8-C9-C10-C11 131°	4.4
3	C4-C5-C6-C7 180°; C6-C7-C8-C9 -180°; C8-C9-C10-C11 53°	7.8
4	C4-C5-C6-C7 -175°; C6-C7-C8-C9 40°; C8-C9-C10-C11 127°	12.9
5	C4-C5-C6-C7 37°; C6-C7-C8-C9 -173°; C8-C9-C10-C11 10°	16.3

CC#C/C=C/C=C/C=C\[C@@H]1CO1:

conformer	shape	relative energy (kJ/mol)
1	C4-C5-C6-C7 180°; C6-C7-C8-C9 179°; C8-C9-C10-C11 -149°	0.0
2	C4-C5-C6-C7 -180°; C6-C7-C8-C9 -179°; C8-C9-C10-C11 68°	4.5
3	C4-C5-C6-C7 -180°; C6-C7-C8-C9 -37°; C8-C9-C10-C11 178°	13.4
4	C4-C5-C6-C7 21°; C6-C7-C8-C9 178°; C8-C9-C10-C11 -151°	14.0
5	C4-C5-C6-C7 -18°; C6-C7-C8-C9 -180°; C8-C9-C10-C11 80°	18.0

CC#C/C=C/C=C\C=C\[C@@H]1CO1:

conformer	shape	relative energy (kJ/mol)
1	C4-C5-C6-C7 180°; C6-C7-C8-C9 -179°; C8-C9-C10-C11 -151°	0.0
2	C4-C5-C6-C7 -180°; C6-C7-C8-C9 180°; C8-C9-C10-C11 67°	2.1
3	C4-C5-C6-C7 175°; C6-C7-C8-C9 -40°; C8-C9-C10-C11 69°	16.1
4	C4-C5-C6-C7 37°; C6-C7-C8-C9 -174°; C8-C9-C10-C11 67°	17.4
5	C4-C5-C6-C7 -38°; C6-C7-C8-C9 173°; C8-C9-C10-C11 67°	17.6